Geometry, computed (isolated molecules, Å, at the energy minimum)

C=C[C@@H](CO)N=C=O, C5H7NO2

Rotational constants (GHz): 2.277, 1.603, 0.991

15
C=C[C@@H](CO)N=C=O
C 0.234 2.037 -1.054
C -0.381 1.098 -0.340
C 0.263 -0.195 0.048
C 0.351 -0.350 1.559
O 0.934 -1.578 1.926
N -0.503 -1.339 -0.451
C -0.997 -1.561 -1.532
O -1.517 -1.888 -2.525
H -0.260 2.964 -1.308
H 1.249 1.901 -1.404
H -1.402 1.242 -0.003
H 1.271 -0.255 -0.366
H -0.650 -0.239 1.987
H 0.987 0.437 1.959
H 0.420 -2.272 1.505

FC(F)(F)N1CCO[C@@H](C2CC2)C1, C8H12F3NO

Rotational constants (GHz): 1.522, 0.464, 0.391

25
FC(F)(F)N1CCO[C@@H](C2CC2)C1
F -1.109 3.407 0.354
C -0.533 2.650 1.319
F 0.722 3.084 1.430
F -1.177 2.940 2.450
N -0.566 1.275 1.066
C -1.918 0.715 1.032
C -1.798 -0.790 0.928
O -1.076 -1.171 -0.226
C 0.238 -0.631 -0.210
C 0.945 -1.088 -1.445
C 1.559 -2.454 -1.463
C 2.440 -1.238 -1.399
C 0.184 0.885 -0.131
H -2.482 1.098 0.174
H -2.439 0.982 1.949
H -1.303 -1.178 1.825
H -2.783 -1.242 0.841
H 0.767 -1.006 0.677
H 0.512 -0.733 -2.370
H 1.525 -3.009 -2.386
H 1.458 -3.050 -0.568
H 2.934 -1.026 -0.463
H 3.001 -0.969 -2.280
H -0.294 1.271 -1.040
H 1.194 1.280 -0.066

C=CCc1ccc(C(C)(C)C)s1, C11H16S

Rotational constants (GHz): 1.790, 0.451, 0.401

28
C=CCc1ccc(C(C)(C)C)s1
C -3.885 2.609 0.213
C -2.773 2.508 0.939
C -2.428 1.319 1.786
C -1.142 0.666 1.372
C -0.037 0.417 2.131
C 1.006 -0.231 1.408
C 0.691 -0.470 0.100
C 1.518 -1.129 -0.978
C 2.883 -1.519 -0.418
C 0.806 -2.390 -1.481
C 1.716 -0.162 -2.149
S -0.903 0.113 -0.243
H -4.085 3.483 -0.389
H -4.620 1.815 0.203
H -2.044 3.311 0.922
H -3.250 0.600 1.747
H -2.313 1.624 2.828
H 0.029 0.687 3.175
H 1.953 -0.504 1.846
H 3.474 -1.996 -1.200
H 2.784 -2.224 0.408
H 3.429 -0.645 -0.064
H 1.409 -2.881 -2.246
H -0.164 -2.146 -1.915
H 0.643 -3.091 -0.663
H 2.320 -0.633 -2.926
H 2.222 0.745 -1.818
H 0.760 0.124 -2.588